# Calculated enthalpies of homolysis (isolated molecules, 298.15 K, ±0.5 kcal/mol)

## CC(C)C=CN(C)Cc1ccc(N)cc1

bond	radicals formed	enthalpy of homolysis (kcal/mol)
C-H	CC(C)C=CN(C)Cc1c[c]c(N)cc1 + [H]	113.0
C-H	CC(C)C=CN(C)Cc1[c]cc(N)cc1 + [H]	112.3
C-H	CC(C)[C]=CN(C)Cc1ccc(N)cc1 + [H]	109.7
C-H	CC(C)C=[C]N(C)Cc1ccc(N)cc1 + [H]	105.9
C-N	CC(C)C=CN(C)Cc1cc[c]cc1 + [NH2]	104.1
C-H	[CH2]C(C)C=CN(C)Cc1ccc(N)cc1 + [H]	101.7
C-C	C[CH]C + [CH]=CN(C)Cc1ccc(N)cc1	99.9
C-N	[CH]=CC(C)C + C[N]Cc1ccc(N)cc1	96.4
C-C	[CH2]N(C)C=CC(C)C + Nc1cc[c]cc1	94.3
C-H	[CH2]N(C=CC(C)C)Cc1ccc(N)cc1 + [H]	91.7
N-H	CC(C)C=CN(C)Cc1ccc([NH])cc1 + [H]	90.4
C-H	CC(C)C=CN(C)[CH]c1ccc(N)cc1 + [H]	83.9
C-H	C[C](C)C=CN(C)Cc1ccc(N)cc1 + [H]	82.1
C-C	[CH3] + C[CH]C=CN(C)Cc1ccc(N)cc1	72.6
C-N	CC(C)C=C[N]Cc1ccc(N)cc1 + [CH3]	68.7
C-N	C[N]C=CC(C)C + [CH2]c1ccc(N)cc1	55.3

## CC(C)CN(C)C=CCCO

bond	radicals formed	enthalpy of homolysis (kcal/mol)
C-H	CC(C)CN(C)C=[C]CCO + [H]	110.2
O-H	CC(C)CN(C)C=CCC[O] + [H]	106.6
C-H	CC(C)CN(C)[C]=CCCO + [H]	105.8
C-C	[CH]=CN(C)CC(C)C + [CH2]CO	103.7
C-H	[CH2]C(C)CN(C)C=CCCO + [H]	101.3
C-H	C[C](C)CN(C)C=CCCO + [H]	97.0
C-O	[CH2]CC=CN(C)CC(C)C + [OH]	96.4
C-N	C[N]CC(C)C + [CH]=CCCO	95.7
C-H	CC(C)CN(C)C=CC[CH]O + [H]	94.8
C-H	CC(C)[CH]N(C)C=CCCO + [H]	92.5
C-H	[CH2]N(C=CCCO)CC(C)C + [H]	90.4
C-C	[CH3] + C[CH]CN(C)C=CCCO	89.0
C-H	CC(C)CN(C)C=C[CH]CO + [H]	85.4
C-C	C[CH]C + [CH2]N(C)C=CCCO	79.2
C-C	[CH2]C=CN(C)CC(C)C + [CH2]O	71.9
C-N	[CH2]C(C)C + C[N]C=CCCO	67.6
C-N	CC(C)C[N]C=CCCO + [CH3]	65.6

## CC=CN(C)CO

bond	radicals formed	enthalpy of homolysis (kcal/mol)
C-H	C[C]=CN(C)CO + [H]	108.3
C-H	CC=[C]N(C)CO + [H]	106.6
O-H	CC=CN(C)C[O] + [H]	105.2
C-C	[CH3] + [CH]=CN(C)CO	100.5
C-N	[CH]=CC + C[N]CO	95.3
C-H	CC=CN(C)[CH]O + [H]	92.7
C-H	[CH2]N(C=CC)CO + [H]	92.2
C-O	[CH2]N(C)C=CC + [OH]	88.7
C-H	[CH2]C=CN(C)CO + [H]	84.1
C-N	CC=C[N]C + [CH2]O	68.3
C-N	CC=C[N]CO + [CH3]	67.9

## CCC=CN(C)CC(C)C

bond	radicals formed	enthalpy of homolysis (kcal/mol)
C-H	CC[C]=CN(C)CC(C)C + [H]	110.0
C-H	CCC=[C]N(C)CC(C)C + [H]	105.2
C-H	[CH2]C(C)CN(C)C=CCC + [H]	101.6
C-H	[CH2]CC=CN(C)CC(C)C + [H]	101.3
C-C	[CH2]C + [CH]=CN(C)CC(C)C	100.6
C-H	CCC=CN(C)C[C](C)C + [H]	97.0
C-N	[CH]=CCC + C[N]CC(C)C	94.6
C-H	CCC=CN(C)[CH]C(C)C + [H]	92.0
C-H	[CH2]N(C=CCC)CC(C)C + [H]	90.2
C-C	C[CH]CN(C)C=CCC + [CH3]	88.5
C-H	C[CH]C=CN(C)CC(C)C + [H]	82.8
C-C	[CH2]N(C)C=CCC + C[CH]C	78.5
C-C	[CH3] + [CH2]C=CN(C)CC(C)C	72.6
C-N	CCC=C[N]C + [CH2]C(C)C	68.0
C-N	CCC=C[N]CC(C)C + [CH3]	66.1

## CCCN(C)C=CB(O)O

bond	radicals formed	enthalpy of homolysis (kcal/mol)
B-O	CCCN(C)C=C[B]O + [OH]	147.7
C-B	[CH]=CN(C)CCC + O[B]O	122.4
O-H	CCCN(C)C=CB([O])O + [H]	114.1
C-H	CCCN(C)C=[C]B(O)O + [H]	109.3
C-H	CCCN(C)[C]=CB(O)O + [H]	106.0
C-H	[CH2]CCN(C)C=CB(O)O + [H]	101.6
C-H	C[CH]CN(C)C=CB(O)O + [H]	98.9
C-N	CCC[N]C + [CH]=CB(O)O	98.0
C-H	CC[CH]N(C)C=CB(O)O + [H]	91.3
C-H	[CH2]N(C=CB(O)O)CCC + [H]	90.9
C-C	[CH3] + [CH2]CN(C)C=CB(O)O	90.5
C-C	[CH2]C + [CH2]N(C)C=CB(O)O	80.0
C-N	[CH2]CC + C[N]C=CB(O)O	67.6
C-N	CCC[N]C=CB(O)O + [CH3]	67.3

## CCCN(C)C=CCCl

bond	radicals formed	enthalpy of homolysis (kcal/mol)
C-H	CCCN(C)C=[C]CCl + [H]	112.1
C-H	CCCN(C)[C]=CCCl + [H]	106.5
C-C	[CH]=CN(C)CCC + [CH2]Cl	102.0
C-H	[CH2]CCN(C)C=CCCl + [H]	101.4
C-H	C[CH]CN(C)C=CCCl + [H]	98.8
C-N	CCC[N]C + [CH]=CCCl	97.2
C-H	CC[CH]N(C)C=CCCl + [H]	91.4
C-H	[CH2]N(C=CCCl)CCC + [H]	90.9
C-C	[CH3] + [CH2]CN(C)C=CCCl	90.1
C-H	CCCN(C)C=C[CH]Cl + [H]	83.0
C-C	[CH2]C + [CH2]N(C)C=CCCl	79.9
C-N	[CH2]CC + C[N]C=CCCl	69.8
C-Cl	[CH2]C=CN(C)CCC + [Cl]	69.5
C-N	CCC[N]C=CCCl + [CH3]	68.5